## Isomers, computed (isolated molecules, 298.15 K, machine-learned potential, ±1 kJ/mol)

### C12H21NO

isomer: ΔH relative to the lowest isomer listed (kJ/mol)
- C1CC[C@H]2CCCN[C@@]23CC[C@@H]3OC1: 22.2
- C1CC[C@H]2CCCN[C@]23CC[C@H]3OC1: 9.8
- C1CC[C@H]2CCCN[C@]23CC[C@@H]3OC1: 2.8
- C1CC[C@H]2CCCN[C@@]23CC[C@H]3OC1: 0.0

### C6H11FN2O

- CN(/C=C\CF)CC(N)=O: 18.4
- CN(/C=C/CF)CC(N)=O: 0.0

### C12H10O2

- C=C/C=C(/C#CC)C(=O)c1ccco1: 9.5
- C=C/C=C(\C#CC)C(=O)c1ccco1: 0.0

### C12H13N3O

- C#Cc1ccc(/N=C\N2CCC[C@H]2O)nc1: 22.5
- C#Cc1ccc(/N=C/N2CCC[C@H]2O)nc1: 0.0